Calculated tautomers (gas phase, 298.15 K, machine-learned potential, ±2 kJ/mol)

tautomer A: tautomer B; ΔH (A to B) (kJ/mol); ΔG (A to B) (kJ/mol); B at equilibrium (%)
CC(O)=Nc1ccc2nc[nH]c2c1: CC(=O)Nc1ccc2nc[nH]c2c1; -47; -49; >99
CC(=O)Nc1ccc2[nH]cnc2c1: CC(=O)Nc1ccc2nc[nH]c2c1; -6; -6; 91
C=C(O)Nc1ccc2nc[nH]c2c1: CC(=O)Nc1ccc2nc[nH]c2c1; -105; -108; >99
C=C(O)Nc1ccc2[nH]cnc2c1: CC(=O)Nc1ccc2nc[nH]c2c1; -106; -109; >99
Fc1ccc2c(c1)=NC(=S)CC=2: Fc1ccc2ccc(S)nc2c1; -159; -158; >99
Fc1ccc2ccc(=S)[nH]c2c1: Fc1ccc2ccc(S)nc2c1; 7; 6; 9
Nc1cccc(C(O)=CO)c1: Nc1cccc(C(=O)CO)c1; -43; -42; >99
Nc1cccc(C(O)C=O)c1: Nc1cccc(C(=O)CO)c1; -25; -25; >99